# Bond lengths and angles, calculated (gas phase, atoms numbered as in the SMILES, hydrogens last)

## NC[C@H]([C@@H]1CN1)[C@@H](O)S(N)(=O)=O

bond: length (Å)
N1-C2: 1.475
C2-C3: 1.530
C3-C4: 1.505
C4-C5: 1.476
C5-N6: 1.474
C3-C7: 1.532
C7-O8: 1.396
C7-S9: 1.815
S9-N10: 1.633
S9=O11: 1.431
S9=O12: 1.430
N6-C4: 1.471

angle: value (degrees)
N1-C2-C3: 111.9
C2-C3-C4: 110.5
C2-C3-C7: 114.5
C4-C3-C7: 112.9
C3-C4-C5: 120.4
C3-C4-N6: 114.0
C5-C4-N6: 60.0
C4-C5-N6: 59.8
C5-N6-C4: 60.2
C3-C7-O8: 112.7
C3-C7-S9: 113.7
O8-C7-S9: 107.9
C7-S9-N10: 104.6
C7-S9-O11: 108.2

## NC[C@H](C=O)C(=O)C#C[C@]1([N+](=O)[O-])C[C@]1(Br)C(=O)O

bond: length (Å)
N1-C2: 1.474
C2-C3: 1.527
C3-C4: 1.518
C4=O5: 1.206
C3-C6: 1.520
C6=O7: 1.211
C6-C8: 1.450
C8#C9: 1.208
C9-C10: 1.431
C10-N11: 1.484
N11=O12: 1.219
N11-O13: 1.217
C10-C14: 1.509
C14-C15: 1.481
C15-Br16: 1.896
C15-C17: 1.516
C17=O18: 1.202
C17-O19: 1.322
C15-C10: 1.542

angle: value (degrees)
N1-C2-C3: 112.1
C2-C3-C4: 112.8
C2-C3-C6: 113.8
C4-C3-C6: 108.5
C3-C4-O5: 122.9
C3-C6-O7: 121.9
C3-C6-C8: 116.2
O7-C6-C8: 121.9
C6-C8-C9: 169.9
C8-C9-C10: 167.5
C9-C10-N11: 114.7
C9-C10-C14: 121.9
C9-C10-C15: 114.8
N11-C10-C14: 118.1

## NC[C@H](C=O)C(=O)C#C[C@@]1([N+](=O)[O-])C[C@]1(Br)C(=O)O

bond: length (Å)
N1-C2: 1.458
C2-C3: 1.524
C3-C4: 1.516
C4=O5: 1.207
C3-C6: 1.519
C6=O7: 1.210
C6-C8: 1.455
C8#C9: 1.207
C9-C10: 1.428
C10-N11: 1.502
N11=O12: 1.214
N11-O13: 1.219
C10-C14: 1.490
C14-C15: 1.503
C15-Br16: 1.896
C15-C17: 1.503
C17=O18: 1.203
C17-O19: 1.331
C15-C10: 1.528

angle: value (degrees)
N1-C2-C3: 108.9
C2-C3-C4: 112.6
C2-C3-C6: 111.5
C4-C3-C6: 109.2
C3-C4-O5: 122.8
C3-C6-O7: 123.4
C3-C6-C8: 115.6
O7-C6-C8: 121.0
C6-C8-C9: 179.1
C8-C9-C10: 178.8
C9-C10-N11: 111.5
C9-C10-C14: 122.3
C9-C10-C15: 120.8
N11-C10-C14: 117.4

## NC[C@H](C[C@@H]1C[C@@H](CO)CCCN1)c1ccc2nnoc2c1

bond: length (Å)
N1-C2: 1.456
C2-C3: 1.535
C3-C4: 1.534
C4-C5: 1.528
C5-C6: 1.532
C6-C7: 1.533
C7-C8: 1.524
C8-O9: 1.418
C7-C10: 1.528
C10-C11: 1.524
C11-C12: 1.524
C12-N13: 1.465
C3-C14: 1.512
C14:C15: 1.413
C15:C16: 1.383
C16:C17: 1.392
C17:N18: 1.387
N18:N19: 1.243
N19:O20: 1.469
O20:C21: 1.336
C21:C22: 1.391
N13-C5: 1.461
C22:C14: 1.391
C21:C17: 1.386

angle: value (degrees)
N1-C2-C3: 116.1
C2-C3-C4: 112.0
C2-C3-C14: 111.8
C4-C3-C14: 109.7
C3-C4-C5: 115.7
C4-C5-C6: 109.7
C4-C5-N13: 109.0
C6-C5-N13: 111.6
C5-C6-C7: 115.6
C6-C7-C8: 108.8
C6-C7-C10: 111.2
C8-C7-C10: 110.3
C7-C8-O9: 113.7
C7-C10-C11: 115.0